Calculated isomers of C5H10N6O2 (gas phase, 298.15 K, from a machine-learned potential, ±0.02 eV):

| isomer | enthalpy above the lowest of these (eV) |
| --- | --- |
| NNc1n[nH]c(C(=O)NCCO)n1 | 0.000 |
| C[C@@H](CN(N)c1nn[nH]n1)C(=O)O | 0.975 |